Computed geometry and vibrations (gas phase, Å, at the energy minimum):

CS/C=C/CNC(C)=O, C6H11NOS

20
CS/C=C/CNC(C)=O C6H11NOS
H 1.480 -0.602 -0.850
C -0.751 0.617 -2.677
C 0.595 0.687 0.599
H 1.318 1.070 -1.385
H 1.699 -0.872 1.487
H -2.675 1.169 -3.375
H -2.668 -0.420 -2.584
C 0.833 0.276 -0.819
H 0.935 -0.787 5.212
H -0.014 1.569 0.762
C 0.930 -1.006 4.147
N -0.418 0.013 -1.504
C -2.108 0.254 -3.229
H -1.970 -0.213 -4.202
H -1.085 -0.594 -1.066
C 1.101 0.022 1.641
H 0.031 -1.565 3.902
O -0.011 1.394 -3.253
H 1.814 -1.591 3.903
S 0.963 0.579 3.292

Harmonic vibrations (cm^-1): 15, 36, 57, 71, 124, 141, 156, 207, 242, 299, 357, 443, 460, 497, 626, 635, 738, 792, 821, 905, 964, 979, 994, 1002, 1036, 1059, 1101, 1136, 1232, 1266, 1301, 1310, 1360, 1381, 1408, 1477, 1481, 1492, 1496, 1502, 1551, 1669, 1750, 3040, 3048, 3056, 3107, 3135, 3139, 3142, 3147, 3152, 3161, 3658
Zero-point energy: 432.7 kJ/mol
Entropy at 298.15 K (vibrations below 60 cm^-1 counted as 60): 453.8 J/(mol K)
Rotational constants (GHz): 4.552, 0.406, 0.393

CS/C=C/C[N+](=O)[O-], C4H7NO2S

15
CS/C=C/C[N+](=O)[O-] C4H7NO2S
H -1.240 -1.800 0.092
H 2.602 0.414 2.047
C -0.227 -0.245 -0.996
O -3.036 -0.058 -1.852
H -0.203 0.321 -1.918
C 0.683 -0.047 -0.039
H 3.303 1.958 1.541
H -1.381 -1.924 -1.690
H 0.636 -0.604 0.891
N -2.644 -0.542 -0.802
C -1.317 -1.249 -0.839
C 2.406 1.345 1.520
H 1.591 1.885 1.993
O -3.222 -0.480 0.270
S 2.047 1.025 -0.217

Harmonic vibrations (cm^-1): 25, 35, 73, 135, 151, 174, 282, 346, 408, 474, 646, 730, 739, 804, 848, 935, 963, 980, 990, 1001, 1119, 1207, 1284, 1313, 1349, 1362, 1408, 1478, 1480, 1492, 1615, 1668, 3053, 3094, 3145, 3147, 3157, 3170, 3187
Zero-point energy: 295.9 kJ/mol
Entropy at 298.15 K (vibrations below 60 cm^-1 counted as 60): 408.1 J/(mol K)
Rotational constants (GHz): 4.525, 0.644, 0.610

CS/C=C/Cc1cccs1, C8H10S2

20
CS/C=C/Cc1cccs1 C8H10S2
H -2.702 1.210 3.660
C -2.025 1.131 2.813
C 0.906 -0.998 1.326
H 0.129 -1.928 -2.245
H 0.142 2.303 -3.221
C 1.089 -0.367 -1.118
H 1.771 -2.157 -0.239
C -0.092 0.121 -3.066
H -2.600 1.205 1.892
H 1.375 -1.429 2.203
S -1.226 -0.481 2.927
C 1.683 -1.104 0.040
C 0.322 1.371 -2.712
H -0.793 0.009 0.586
H 2.704 -0.757 0.220
C 0.348 -0.874 -2.149
C -0.302 -0.443 1.441
H -1.292 1.931 2.860
S 1.244 1.341 -1.269
H -0.682 -0.084 -3.947

Harmonic vibrations (cm^-1): 32, 41, 59, 124, 154, 160, 219, 271, 291, 332, 456, 518, 570, 646, 684, 709, 739, 756, 764, 842, 861, 882, 914, 945, 965, 979, 990, 1010, 1060, 1097, 1159, 1221, 1244, 1289, 1321, 1355, 1362, 1396, 1476, 1478, 1485, 1492, 1582, 1670, 3027, 3048, 3061, 3137, 3148, 3151, 3155, 3206, 3224, 3256
Zero-point energy: 412.8 kJ/mol
Entropy at 298.15 K (vibrations below 60 cm^-1 counted as 60): 441.2 J/(mol K)
Rotational constants (GHz): 1.801, 0.500, 0.457

CS/C=C\Cc1cccs1, C8H10S2

20
CS/C=C\Cc1cccs1 C8H10S2
C -0.530 -1.488 0.245
H 1.568 -1.496 0.411
H -4.017 -2.012 0.207
C 1.303 1.648 0.326
H 1.319 2.534 0.949
H 0.396 3.699 -1.555
C 0.793 -0.807 0.067
C 1.477 3.585 -1.549
H -2.564 -4.001 1.118
H 1.874 3.878 -2.517
H 0.552 0.462 1.860
C -2.166 -3.063 0.763
H 0.005 -3.405 1.062
S -1.999 -0.696 -0.177
C -0.781 -2.740 0.735
C 0.875 0.484 0.826
C -2.944 -2.045 0.295
H 1.918 4.216 -0.780
H 0.983 -0.617 -0.992
S 1.938 1.862 -1.292

Harmonic vibrations (cm^-1): 18, 25, 48, 114, 150, 170, 231, 278, 310, 433, 499, 529, 576, 631, 664, 708, 731, 739, 766, 781, 839, 870, 912, 934, 958, 978, 999, 1044, 1060, 1097, 1164, 1208, 1238, 1288, 1318, 1355, 1384, 1398, 1473, 1478, 1484, 1492, 1580, 1658, 3032, 3049, 3075, 3139, 3151, 3154, 3173, 3206, 3224, 3254
Zero-point energy: 413.1 kJ/mol
Entropy at 298.15 K (vibrations below 60 cm^-1 counted as 60): 438.3 J/(mol K)
Rotational constants (GHz): 2.737, 0.427, 0.394

CS/C=C/Cc1ccncc1, C9H11NS

22
CS/C=C/Cc1ccncc1 C9H11NS
H -0.181 -0.532 2.634
H -1.244 -2.263 -2.397
C 0.662 -0.325 1.988
C 1.755 0.948 0.309
H 1.822 -1.985 2.705
C -1.830 -1.505 -2.910
C -0.570 1.642 0.992
C -1.583 1.165 -0.015
H 1.792 1.768 -0.396
C -1.515 0.013 -0.686
S -2.802 -0.554 -1.726
H -1.056 1.730 1.966
C 0.633 0.753 1.109
H -0.250 2.650 0.717
C 2.831 0.077 0.420
C 1.785 -1.142 2.026
H -0.676 -0.664 -0.559
H -2.435 1.817 -0.177
H -2.537 -1.994 -3.575
N 2.864 -0.961 1.260
H 3.711 0.218 -0.194
H -1.179 -0.857 -3.490

Harmonic vibrations (cm^-1): 30, 35, 57, 123, 142, 157, 210, 255, 332, 334, 385, 442, 506, 630, 678, 739, 754, 761, 796, 829, 886, 900, 950, 971, 980, 982, 990, 1003, 1008, 1016, 1091, 1104, 1190, 1236, 1244, 1248, 1276, 1322, 1359, 1366, 1370, 1446, 1477, 1488, 1492, 1533, 1611, 1650, 1667, 3028, 3048, 3065, 3139, 3150, 3152, 3154, 3170, 3171, 3189, 3192
Zero-point energy: 469.6 kJ/mol
Entropy at 298.15 K (vibrations below 60 cm^-1 counted as 60): 444.9 J/(mol K)
Rotational constants (GHz): 1.710, 0.485, 0.437

CSC/C=C/Br, C4H7BrS

13
CSC/C=C/Br C4H7BrS
H -1.336 -0.319 1.116
H -1.968 -1.073 -0.370
H -0.356 1.896 -0.925
C 1.076 0.683 0.079
S 0.214 -1.923 0.197
H 1.862 -0.902 -1.119
C -1.414 -1.245 0.551
C 0.900 -0.541 -0.755
Br 0.550 3.332 0.930
H -1.941 -1.985 1.148
H 1.781 0.633 0.899
H 0.262 -0.344 -1.617
C 0.369 1.788 -0.133

Harmonic vibrations (cm^-1): 61, 84, 146, 172, 226, 272, 312, 415, 693, 725, 750, 813, 886, 960, 980, 1005, 1074, 1172, 1249, 1278, 1313, 1358, 1464, 1475, 1492, 1663, 3042, 3051, 3108, 3131, 3149, 3183, 3209
Zero-point energy: 262.7 kJ/mol
Entropy at 298.15 K (vibrations below 60 cm^-1 counted as 60): 383.6 J/(mol K)
Rotational constants (GHz): 5.563, 0.585, 0.553